## Electron affinities of radicals, calculated (isolated molecules, 298.15 K, machine-learned potential, ±0.7 kcal/mol)

radical,anion,electron affinity (kcal/mol)
CC(C)c1cnnc(OCOB([O])Cc2nnon2)n1,CC(C)c1cnnc(OCOB([O-])Cc2nnon2)n1,92.4